## Computed bond dissociation enthalpy by substituent (isolated molecules, 298.15 K, ±2 kJ/mol)

| substituent | molecule | product | bond dissociation enthalpy (kJ/mol) |
| --- | --- | --- | --- |
| ethynyl | C#CC(C)CCNC(C)=O | C#C[CH]C + [CH2]CNC(C)=O | 331.8 |
| phenyl | CC(=O)NCCC(C)c1ccccc1 | [CH2]CNC(C)=O + C[CH]c1ccccc1 | 329.0 |
| cyclopropyl | CC(=O)NCCC(C)C1CC1 | [CH2]CNC(C)=O + C[CH]C1CC1 | 365.0 |
| methoxy | COC(C)CCNC(C)=O | C[CH]OC + [CH2]CNC(C)=O | 366.2 |
| formyl | CC(=O)NCCC(C)C=O | [CH2]CNC(C)=O + C[CH]C=O | 337.9 |
| bromo | CC(=O)NCCC(C)Br | [CH2]CNC(C)=O + C[CH]Br | 381.6 |
| H | CCCCNC(C)=O | [CH2]C + [CH2]CNC(C)=O | 373.8 |
| aminomethyl | CC(=O)NCCC(C)CN | [CH2]CNC(C)=O + C[CH]CN | 378.1 |
| acetyl | CC(=O)NCCC(C)C(C)=O | [CH2]CNC(C)=O + C[CH]C(C)=O | 347.1 |
| hydroxy | CC(=O)NCCC(C)O | [CH2]CNC(C)=O + C[CH]O | 383.2 |
| dimethylamino | CC(=O)NCCC(C)N(C)C | [CH2]CNC(C)=O + C[CH]N(C)C | 348.3 |
| carboxy | CC(=O)NCCC(C)C(=O)O | [CH2]CNC(C)=O + C[CH]C(=O)O | 350.8 |
| isopropyl | CC(=O)NCCC(C)C(C)C | [CH2]CNC(C)=O + C[CH]C(C)C | 366.0 |
| hydroxymethyl | CC(=O)NCCC(C)CO | [CH2]CNC(C)=O + C[CH]CO | 374.8 |
| carbamoyl | CC(=O)NCCC(C)C(N)=O | [CH2]CNC(C)=O + C[CH]C(N)=O | 369.0 |
| acetamido | CC(=O)NCCC(C)NC(C)=O | [CH2]CNC(C)=O + C[CH]NC(C)=O | 373.3 |
| vinyl | C=CC(C)CCNC(C)=O | C=C[CH]C + [CH2]CNC(C)=O | 313.9 |
| methylsulfonyl | CC(=O)NCCC(C)S(C)(=O)=O | [CH2]CNC(C)=O + C[CH]S(C)(=O)=O | 387.1 |
| cyano | CC(=O)NCCC(C)C#N | [CH2]CNC(C)=O + C[CH]C#N | 348.2 |
| mercapto | CC(=O)NCCC(C)S | [CH2]CNC(C)=O + C[CH]S | 350.9 |